Electron affinities of radicals (computed, isolated molecules, 298.15 K, from a machine-learned potential, ±0.5 kcal/mol)

radical               anion                  electron affinity (kcal/mol)
OCC1(F)CCC([S])C1     OCC1(F)CCC([S-])C1     54.9
[O]CC1(F)CCC(S)C1     [O-]CC1(F)CCC(S)C1     56.5
C=CCC(=C=O)C([NH])=O  C=CCC(=C=O)C([NH-])=O  70.9